Bonds broken and formed (computed, isolated molecules, 298.15 K, bond dissociation enthalpies in kJ/mol, machine-learned potential, ±2 kJ/mol)

Cc1ccc(C(F)Cl)cc1 + chlorine (ClCl) → FC(Cl)c1ccc(Cl)cc1 + chloromethane (CCl)
Broken: C-C in Cc1ccc(C(F)Cl)cc1 434.2, Cl-Cl in chlorine (ClCl) 242.0
Formed: C-Cl in FC(Cl)c1ccc(Cl)cc1 404.7, C-Cl in chloromethane (CCl) 349.7
ΔH = 676.2 - 754.4 = -78.2 kJ/mol